**Conformers (computed, isolated molecules, atoms numbered as in the SMILES, hydrogens last, ±0.1 kcal/mol)**

CCc1c(N)cccc1O

conformer: shape | ΔE (kcal/mol)
1: C1-C2-C3-C4 -87°; C3-C4-N5-H16 33°; C8-C9-O10-H21 -1° | 0.00
2: C1-C2-C3-C4 81°; C3-C4-N5-H16 27°; C8-C9-O10-H21 1° | 0.07
3: C1-C2-C3-C4 91°; C3-C4-N5-H16 -166°; C8-C9-O10-H21 180° | 1.11
4: C1-C2-C3-C4 -85°; C3-C4-N5-H16 -161°; C8-C9-O10-H21 178° | 1.30

CCc1c(OC)cccc1-c1ccccc1

1: C1-C2-C3-C4 81°; C3-C4-O5-C6 -180°; C9-C10-C11-C12 -64° | 0.00
2: C1-C2-C3-C4 81°; C3-C4-O5-C6 180°; C9-C10-C11-C12 -89° | 0.10

CCc1c([N+](=O)[O-])cccc1S(C)(=O)=O

1: C1-C2-C3-C4 74°; C3-C4-N5-O6 52°; C10-C11-S12-C13 108° | 0.00
2: C1-C2-C3-C4 66°; C3-C4-N5-O6 -133°; C10-C11-S12-C13 -111° | 0.67
3: C1-C2-C3-C4 101°; C3-C4-N5-O6 -51°; C10-C11-S12-C13 -86° | 1.51
4: C1-C2-C3-C4 73°; C3-C4-N5-O6 -131°; C10-C11-S12-C13 -3° | 2.89

CCc1cccc(C(F)(F)F)c1-c1ccccc1

1: C1-C2-C3-C4 -85°; C6-C7-C8-F9 -120°; C7-C12-C13-C14 -93° | 0.00
2: C1-C2-C3-C4 92°; C6-C7-C8-F9 8°; C7-C12-C13-C14 -82° | 0.02
3: C1-C2-C3-C4 -1°; C6-C7-C8-F9 -120°; C7-C12-C13-C14 -91° | 0.74
4: C1-C2-C3-C4 -3°; C6-C7-C8-F9 -63°; C7-C12-C13-C14 90° | 2.82

CCc1cccc(C(N)=O)c1C(N)=O

1: C1-C2-C3-C4 90°; C6-C7-C8-N9 -145°; C7-C8-N9-H23 5°; C7-C11-C12-N13 87°; C11-C12-N13-H25 -175°; hydrogen bond N9-H···O14 2.18 Å | 0.00
2: C1-C2-C3-C4 78°; C6-C7-C8-N9 146°; C7-C8-N9-H23 -4°; C7-C11-C12-N13 -93°; C11-C12-N13-H25 175°; hydrogen bond N9-H···O14 2.11 Å | 0.51
3: C1-C2-C3-C4 -1°; C6-C7-C8-N9 144°; C7-C8-N9-H23 -5°; C7-C11-C12-N13 -87°; C11-C12-N13-H25 175°; hydrogen bond N9-H···O14 2.20 Å | 1.09
4: C1-C2-C3-C4 -106°; C6-C7-C8-N9 -58°; C7-C8-N9-H23 -13°; C7-C11-C12-N13 62°; C11-C12-N13-H25 -26°; hydrogen bond N13-H···O10 1.98 Å | 1.14
5: C1-C2-C3-C4 12°; C6-C7-C8-N9 55°; C7-C8-N9-H23 177°; C7-C11-C12-N13 -67°; C11-C12-N13-H25 172°; hydrogen bond N13-H···O10 2.03 Å | 1.85

CCc1cccc(C(N)=O)c1S

1: C1-C2-C3-C4 -97°; C6-C7-C8-N9 38°; C7-C8-N9-H21 18°; C7-C11-S12-H23 -18° | 0.00
2: C1-C2-C3-C4 -94°; C6-C7-C8-N9 -36°; C7-C8-N9-H21 -18°; C7-C11-S12-H23 17° | 0.10
3: C1-C2-C3-C4 2°; C6-C7-C8-N9 35°; C7-C8-N9-H21 175°; C7-C11-S12-H23 -15° | 0.41
4: C1-C2-C3-C4 -92°; C6-C7-C8-N9 -138°; C7-C8-N9-H21 12°; C7-C11-S12-H23 15° | 2.70
5: C1-C2-C3-C4 -2°; C6-C7-C8-N9 137°; C7-C8-N9-H21 -168°; C7-C11-S12-H23 -10° | 3.05